Computed geometry and vibrations (gas phase, Å, at the energy minimum):

C=C[C@H](O)CN(c1ncc([C@](Cl)(CN)C(=O)O)s1)C(C)(C)C, C14H22ClN3O3S:

Frequencies (harmonic, cm-1): 16, 20, 38, 49, 58, 71, 84, 95, 112, 118, 155, 176, 184, 198, 214, 234, 248, 252, 263, 283, 300, 305, 312, 321, 328, 344, 350, 353, 374, 388, 398, 415, 432, 439, 493, 513, 537, 562, 589, 618, 664, 683, 704, 735, 738, 772, 791, 822, 868, 882, 890, 914, 931, 938, 948, 951, 963, 991, 996, 1004, 1018, 1042, 1052, 1068, 1068, 1082, 1108, 1141, 1176, 1187, 1195, 1223, 1239, 1243, 1255, 1267, 1278, 1292, 1307, 1319, 1324, 1344, 1357, 1375, 1402, 1404, 1419, 1420, 1430, 1470, 1480, 1482, 1490, 1493, 1498, 1505, 1509, 1517, 1521, 1527, 1557, 1646, 1689, 1831, 3012, 3035, 3037, 3039, 3039, 3045, 3096, 3113, 3116, 3118, 3123, 3123, 3127, 3138, 3145, 3159, 3189, 3234, 3252, 3517, 3605, 3835
Zero-point energy: 944 kJ/mol
Entropy at 298.15 K (vibrations below 60 cm^-1 counted as 60): 679.8 J/(mol K)
Rotational constants (GHz): 0.418, 0.152, 0.131

44
C14H22ClN3O3S
Cl -1.10 -3.26 -2.45
H 2.21 4.02 0.34
C -3.23 -2.00 -1.37
C -0.92 2.83 -0.42
C 2.26 1.34 1.03
C 2.81 -1.11 0.65
C 1.28 3.92 -0.21
H 2.92 -1.71 -1.37
O -1.27 -4.20 0.79
C 3.23 0.31 0.45
O 4.46 0.55 1.14
C -0.81 -1.39 1.04
H 2.43 -3.03 -0.16
C 0.07 3.11 1.84
H -3.68 -4.21 -1.01
H -3.75 -1.69 -0.46
H -5.03 -2.58 -2.17
H -0.74 2.59 -1.47
H -1.64 2.12 -0.02
H 2.59 -1.40 1.67
S -0.31 -0.34 -1.21
H 5.03 -0.19 0.96
H 2.80 2.28 1.07
H 1.51 3.71 -1.25
C 2.72 -2.00 -0.34
H 2.01 1.05 2.06
C -2.07 -3.90 -0.04
C -1.91 -2.64 -0.94
H 0.76 4.88 -0.15
C 0.24 0.39 0.26
H -1.13 -2.04 1.83
H 3.34 0.51 -0.62
H -1.36 3.82 -0.37
H -0.49 4.04 1.93
O -3.16 -4.63 -0.28
N -4.09 -2.94 -2.09
C 0.38 2.83 0.37
H -3.00 -1.10 -1.94
C -1.05 -1.60 -0.29
H -0.53 2.30 2.26
H -3.73 -3.09 -3.03
H 0.98 3.20 2.43
N 1.07 1.51 0.20
N -0.09 -0.26 1.34

C=C[C@H](O)CN(c1ncc([C@@](Cl)(CN)C(=O)O)s1)C(C)(C)C, C14H22ClN3O3S:

Frequencies (harmonic, cm-1): 16, 31, 35, 60, 62, 78, 91, 99, 108, 136, 154, 176, 181, 200, 205, 228, 248, 254, 270, 293, 293, 322, 340, 342, 353, 356, 365, 369, 385, 392, 401, 427, 435, 472, 476, 500, 524, 550, 582, 645, 654, 671, 693, 726, 741, 753, 786, 800, 864, 876, 884, 893, 917, 940, 943, 952, 953, 970, 989, 1005, 1021, 1025, 1061, 1064, 1083, 1104, 1134, 1165, 1173, 1192, 1218, 1236, 1250, 1265, 1266, 1273, 1284, 1306, 1310, 1338, 1344, 1364, 1383, 1392, 1395, 1399, 1406, 1424, 1428, 1472, 1480, 1488, 1502, 1502, 1503, 1514, 1522, 1528, 1533, 1548, 1566, 1644, 1689, 1823, 2998, 3039, 3039, 3045, 3056, 3056, 3108, 3110, 3114, 3119, 3141, 3148, 3149, 3152, 3154, 3161, 3166, 3219, 3237, 3514, 3604, 3828
Zero-point energy: 946 kJ/mol
Entropy at 298.15 K (vibrations below 60 cm^-1 counted as 60): 674.3 J/(mol K)
Rotational constants (GHz): 0.460, 0.143, 0.128

44
C14H22ClN3O3S
H -1.19 -1.74 -2.46
C 1.50 -0.00 -1.40
C 2.62 2.24 -0.89
H -0.29 0.88 4.45
N -1.61 -0.68 0.08
S 0.06 1.47 0.05
C -0.42 -0.17 -0.35
C 3.63 1.91 -1.99
H -2.76 -0.93 -2.33
H -2.10 1.08 1.07
C -2.26 0.01 1.18
H 5.32 2.71 -2.81
C -3.59 -2.16 -0.05
Cl 3.54 2.15 0.70
C -2.15 -1.94 -0.52
H -2.68 -2.69 -2.45
H 2.29 -0.42 -2.01
H 1.34 0.18 3.93
C 0.27 0.24 3.78
N 4.78 2.81 -1.96
H 3.80 4.16 -1.66
H -3.94 -3.08 -0.53
H 0.23 -1.08 2.14
O -2.37 -1.69 2.85
O 1.02 4.00 -0.50
C -2.19 -1.81 -2.04
C -1.81 -0.40 2.59
H -4.24 -1.35 -0.38
H -3.33 -0.14 1.12
H -3.66 -2.28 1.02
H -1.99 -2.00 3.67
H 3.12 2.02 -2.95
H 3.92 0.86 -1.88
H -0.28 -3.02 -0.42
H -1.71 -4.04 -0.53
O 2.95 4.61 -1.40
C 1.51 1.25 -0.87
H 5.37 2.60 -1.17
C 2.11 3.71 -0.92
C -0.33 -0.43 2.80
H -1.33 -3.24 1.00
H -2.25 0.34 3.28
C -1.31 -3.13 -0.09
N 0.43 -0.80 -1.13

CC(C)(C)O[C@H]1COCS[C@@H]2CNO[C@H]21, C10H19NO3S:

Frequencies (harmonic, cm-1): 47, 50, 67, 115, 134, 182, 185, 205, 216, 261, 269, 277, 288, 309, 352, 364, 371, 404, 439, 463, 483, 502, 525, 560, 657, 714, 721, 763, 837, 867, 879, 920, 926, 934, 937, 959, 961, 990, 992, 1033, 1046, 1049, 1055, 1057, 1090, 1114, 1141, 1162, 1173, 1230, 1236, 1269, 1276, 1280, 1294, 1300, 1312, 1330, 1347, 1351, 1357, 1374, 1401, 1403, 1407, 1420, 1431, 1465, 1476, 1479, 1483, 1490, 1494, 1504, 1507, 1510, 1521, 3026, 3032, 3034, 3041, 3045, 3058, 3067, 3071, 3092, 3102, 3113, 3118, 3120, 3123, 3124, 3129, 3136, 3136, 3407
Zero-point energy: 771 kJ/mol
Entropy at 298.15 K (vibrations below 60 cm^-1 counted as 60): 511.6 J/(mol K)
Rotational constants (GHz): 0.863, 0.411, 0.320

34
C10H19NO3S
H -0.41 0.29 -3.81
C -0.24 -2.97 0.65
H 1.73 1.10 1.82
C 0.05 0.69 0.51
H 3.05 1.74 -1.09
H 0.82 -3.13 0.52
N -1.76 0.14 -2.22
H 2.96 3.51 -0.93
H 0.97 0.39 -1.86
H -2.49 -1.44 0.41
H 0.06 -0.45 2.99
H -0.67 2.46 -0.45
H -0.57 0.90 1.38
H 1.29 -1.59 2.43
H -0.15 -2.17 3.27
C -0.78 0.89 -2.99
C -2.00 -1.35 1.38
H -2.21 -0.36 1.78
H -1.31 -0.73 -1.93
C 1.50 1.14 0.76
C -0.55 1.41 -0.69
H -2.41 -2.09 2.06
H -0.73 -3.07 -0.32
C 0.29 1.24 -1.96
C -0.50 -1.59 1.23
H 2.16 0.44 0.24
H -1.27 1.79 -3.38
O 1.77 2.48 0.34
O 0.07 -0.71 0.24
H -0.64 -3.74 1.31
C 0.22 -1.43 2.56
C 2.38 2.59 -0.92
O -1.85 0.89 -1.00
S 1.25 2.72 -2.33

CC(C)(C)O[C@H]1COCS[C@@H]2CNO[C@@H]21, C10H19NO3S:

Frequencies (harmonic, cm-1): 48, 55, 65, 94, 144, 193, 200, 216, 229, 255, 265, 282, 291, 326, 334, 359, 378, 386, 440, 454, 475, 492, 542, 575, 641, 726, 731, 743, 784, 892, 899, 924, 926, 937, 938, 961, 968, 986, 1003, 1014, 1029, 1049, 1051, 1074, 1101, 1122, 1125, 1152, 1204, 1234, 1250, 1253, 1268, 1275, 1293, 1297, 1307, 1328, 1338, 1340, 1348, 1361, 1401, 1404, 1408, 1424, 1432, 1467, 1473, 1479, 1485, 1490, 1499, 1502, 1506, 1510, 1523, 2967, 2986, 3002, 3037, 3043, 3047, 3067, 3069, 3088, 3116, 3119, 3121, 3127, 3129, 3130, 3130, 3134, 3141, 3400
Zero-point energy: 771 kJ/mol
Entropy at 298.15 K (vibrations below 60 cm^-1 counted as 60): 511.8 J/(mol K)
Rotational constants (GHz): 0.782, 0.425, 0.314

34
C10H19NO3S
H -2.33 1.07 0.21
C -1.03 -2.91 1.82
H -2.80 0.85 2.45
C -1.76 1.08 2.70
O 0.14 -2.08 0.07
H 3.39 0.13 -1.49
H -1.07 2.23 -0.25
O -1.18 1.89 1.72
H 2.43 -0.23 -0.06
C 1.37 0.89 -3.15
H -1.72 1.64 3.63
H 2.62 2.55 -1.33
C 2.40 -0.17 -1.14
O 0.03 0.37 -1.31
C -1.29 1.39 0.40
H 0.57 0.38 0.70
N -0.41 -3.31 0.56
H -1.66 -1.26 -0.51
H 1.15 -0.10 -3.56
C -0.30 0.27 0.06
H -2.58 -1.37 1.60
C -0.89 -1.11 0.26
H -1.14 -3.54 -0.11
H 1.57 2.21 0.04
C 1.36 0.83 -1.63
H -0.28 -2.97 2.60
H 0.61 1.58 -3.50
C -1.50 -1.45 1.63
H 2.17 -1.16 -1.53
H 2.34 1.21 -3.51
S -0.90 -0.48 3.03
C 1.62 2.21 -1.05
H 0.90 2.93 -1.43
H -1.85 -3.59 2.06

C[C@H]1CC[C@H](C)[C@]23[C@@H]1CCC[C@@H](S)[C@H]2COC[C@@]3(Cl)NN, C16H29ClN2OS:

Frequencies (harmonic, cm-1): 39, 90, 98, 111, 146, 154, 172, 178, 188, 198, 209, 224, 229, 245, 252, 259, 275, 295, 298, 307, 314, 333, 344, 373, 385, 400, 410, 439, 444, 454, 468, 501, 535, 546, 553, 570, 599, 625, 655, 736, 779, 803, 819, 830, 849, 856, 879, 886, 913, 929, 942, 946, 960, 970, 980, 989, 1021, 1033, 1043, 1052, 1068, 1074, 1081, 1091, 1099, 1122, 1135, 1151, 1155, 1157, 1170, 1174, 1191, 1202, 1215, 1239, 1240, 1248, 1266, 1280, 1284, 1296, 1321, 1324, 1331, 1336, 1341, 1346, 1350, 1358, 1374, 1380, 1389, 1392, 1394, 1398, 1406, 1411, 1423, 1427, 1430, 1438, 1483, 1493, 1496, 1497, 1500, 1502, 1504, 1514, 1519, 1524, 1540, 1561, 1662, 2696, 2986, 2994, 2995, 3013, 3021, 3024, 3030, 3034, 3041, 3047, 3055, 3062, 3082, 3086, 3091, 3091, 3100, 3104, 3114, 3117, 3120, 3127, 3143, 3147, 3153, 3447, 3458, 3573
Zero-point energy: 1169 kJ/mol
Entropy at 298.15 K (vibrations below 60 cm^-1 counted as 60): 598.6 J/(mol K)
Rotational constants (GHz): 0.343, 0.262, 0.216

50
C16H29ClN2OS
C 0.12 1.07 -2.60
H -2.42 2.79 -1.02
H -1.71 -3.30 1.00
H 1.95 0.46 -0.77
H 1.81 -0.12 -3.15
Cl 0.15 -3.27 -0.84
S 2.95 0.54 3.00
C -1.40 1.18 1.00
H -0.30 1.17 -3.60
C -0.71 2.16 1.94
H 1.09 2.50 3.06
H 1.91 1.35 1.04
C -1.00 1.19 -1.56
C 2.55 -1.53 -1.14
H -1.72 2.92 -2.63
H 0.79 1.93 -2.46
C 0.27 -0.55 -0.03
H 0.94 -1.45 3.35
H -2.01 -1.65 1.57
H -0.59 -0.68 2.91
C 0.98 -0.60 1.39
H -0.75 3.32 -1.22
H -2.68 -1.31 -2.70
H 3.72 -0.14 2.14
C 1.52 0.77 1.88
N -1.94 -1.59 -0.90
H 0.36 -1.06 -2.84
H -0.43 3.04 1.35
C 1.44 -0.46 -1.08
C 0.53 1.64 2.68
C -0.72 -1.79 -0.15
H 1.86 -1.23 1.24
C -1.51 2.64 -1.60
H -1.72 0.29 1.54
N -1.83 -1.69 -2.31
O -0.25 -2.54 2.14
C 0.24 -1.28 2.53
H -1.75 -2.67 -2.58
H 3.48 -1.03 -1.42
H -2.31 1.63 0.62
H -1.82 0.54 -1.83
H 2.73 -2.05 -0.20
C -1.24 -2.34 1.19
H -2.61 -2.27 -0.56
C -0.46 0.83 -0.17
C 0.94 -0.20 -2.50
H 0.22 1.08 3.56
H 2.34 -2.28 -1.89
H 0.37 1.54 -0.08
H -1.41 2.52 2.70